A distorted molecule, calculated positions (Å), displacements from the relaxed shape (Å), forces (kcal/mol/Å, ±0.2) and work on the way back, half of force times distance (kcal/mol). Atoms in the order of the SMILES, hydrogens last

**CCC(=S)CC(N)=O**

17
positions, displacements, forces, work
C -0.013 -0.801 -1.843 0.031 -0.027 0.003 5.7 -19.9 76.9 -0.5
C -1.198 0.156 -1.311 -0.050 -0.005 0.029 19.1 -1.4 -126.4 2.3
C -0.990 0.389 0.026 0.053 0.018 -0.115 -72.2 10.4 175.3 11.9
S -2.151 -0.060 1.277 0.012 0.122 0.095 38.3 8.6 -56.6 1.9
C 0.168 1.123 0.657 -0.028 0.030 0.042 23.4 -49.3 -41.9 1.9
C 1.254 0.034 0.946 -0.015 -0.110 -0.209 -53.5 -40.9 235.1 21.9
N 1.260 -0.631 2.365 0.307 -0.174 0.038 -724.5 703.5 -366.1 179.4
O 2.275 -0.257 0.547 -0.054 -0.244 -0.036 135.0 4.1 -160.0 1.3
H -0.108 -0.847 -2.865 0.019 0.046 0.059 -5.2 -7.4 -54.4 1.8
H -0.157 -1.884 -1.381 -0.017 -0.128 0.003 12.7 53.7 -20.6 3.6
H 1.040 -0.369 -1.622 0.092 0.019 -0.005 -43.2 -19.5 -2.2 2.2
H -0.995 1.110 -1.930 0.050 -0.024 -0.102 -9.6 -24.3 23.6 1.2
H -2.224 -0.202 -1.608 -0.094 0.038 -0.031 28.6 2.7 14.1 1.5
H -0.139 1.829 1.455 -0.056 0.049 0.042 16.0 -18.3 -13.1 1.2
H 0.739 1.453 -0.180 0.080 -0.192 0.019 5.4 45.1 -13.8 4.2
H 0.064 -0.519 2.564 0.064 -0.073 -0.082 110.6 -29.8 12.6 -4.1
H 1.686 -1.132 2.646 0.117 0.048 -0.007 513.5 -617.2 317.6 -14.1

Sum of the work: 217.6 kcal/mol. Energy above the relaxed shape: 190.7 kcal/mol